Bond dissociation enthalpies of Cc1cccc([SiH3])c1, computed (isolated molecules, 298.15 K, ±1.9 kJ/mol)

bond,radicals formed,bond dissociation enthalpy (kJ/mol)
C-H,Cc1[c]ccc([SiH3])c1 + [H] (hydrogen atom),470.1
C-H,Cc1c[c]cc([SiH3])c1 + [H] (hydrogen atom),469.6
C-H,Cc1cc[c]c([SiH3])c1 + [H] (hydrogen atom),466.6
C-H,Cc1[c]c([SiH3])ccc1 + [H] (hydrogen atom),464.3
C-C,[CH3] (methyl radical) + [SiH3]c1c[c]ccc1,430.9
C-Si,Cc1c[c]ccc1 + [SiH3],408.4
Si-H,Cc1cccc([SiH2])c1 + [H] (hydrogen atom),376.9
C-H,[CH2]c1cccc([SiH3])c1 + [H] (hydrogen atom),374.9